## Tautomeric equilibria (calculated, gas phase, 298.15 K, machine-learned potential, ±0.5 kcal/mol)

tautomer A,tautomer B,ΔH (A to B) (kcal/mol),ΔG (A to B) (kcal/mol),B at equilibrium (%)
CC(=O)N=c1cc(C#N)[nH]o1,CC(=O)Nc1cc(C#N)no1,-23.0,-23.4,>99
CC(O)=Nc1cc(C#N)no1,CC(=O)Nc1cc(C#N)no1,-8.2,-9.0,>99
C=C(O)Nc1cc(C#N)no1,CC(=O)Nc1cc(C#N)no1,-23.2,-23.7,>99
CC(=O)N=C1CC(C#N)=NO1,CC(=O)Nc1cc(C#N)no1,-16.9,-17.4,>99
CC(O)=Nc1cc(C(=O)O)no1,CC(=O)Nc1cc(C(=O)O)no1,-8.0,-8.8,>99
CC(=O)N=c1cc(C(=O)O)[nH]o1,CC(=O)Nc1cc(C(=O)O)no1,-20.6,-20.9,>99
CC(=O)N=C1CC(C(=O)O)=NO1,CC(=O)Nc1cc(C(=O)O)no1,-15.8,-16.4,>99
C=C(O)Nc1cc(C(=O)O)no1,CC(=O)Nc1cc(C(=O)O)no1,-23.6,-23.8,>99